Computed forces (±9 kJ/mol/nm), one bond to hydrogen stretched or pressed. Atoms in the order of the SMILES, hydrogens last

molecule,bond,relaxed length (nm),length (nm),"force on H, away from its neighbour (kJ/mol/nm)",energy above the relaxed shape (kJ/mol)
OB(O)/C=C/C=C\C=C\Br,C9–H18,0.1079,0.1295,-4051,53.5
O=P(O)(O)Oc1cccc(C2CC2)c1,C13–H23,0.1078,0.1295,-4020,53.5